Reaction enthalpies from bond strengths (calculated, gas phase, 298.15 K, bond dissociation enthalpies in kcal/mol, ±0.6 kcal/mol)

CON1CCC(NC(C)=O)CC1 + water, O -> acetic acid, CC(=O)O + CON1CCC(N)CC1: ΔH 5.6 kcal/mol
  broken: C-N in CON1CCC(NC(C)=O)CC1 97.2, O-H in water, O 118.6
  formed: C-O in acetic acid, CC(=O)O 109.3, N-H in CON1CCC(N)CC1 100.9

CON1CCC(S(C)(=O)=O)CC1 + hydrogen peroxide, OO -> CS(=O)(=O)C1CCN(O)CC1 + methyl hydroperoxide, COO: ΔH -1.7 kcal/mol
  broken: N-O in CON1CCC(S(C)(=O)=O)CC1 56.3, O-O in hydrogen peroxide, OO 50.1
  formed: N-O in CS(=O)(=O)C1CCN(O)CC1 64.0, O-O in methyl hydroperoxide, COO 44.1